Tautomers (calculated, gas phase, 298.15 K, ±1.7 kJ/mol):

tautomer A: tautomer B; ΔH (A to B) (kJ/mol); ΔG (A to B) (kJ/mol); B at equilibrium (%)
CC(=O)OC(C)C1CO1: C=C(O)OC(C)C1CO1; 111; 116; <1
CC(=O)OC(C)CC#N: C=C(O)OC(C)CC#N; 112; 114; <1
CC(=O)OC(C)CCF: C=C(O)OC(C)CCF; 115; 119; <1
CC(=O)OC(C)CCO: C=C(O)OC(C)CCO; 119; 121; <1